**Computed isomers (isolated molecules, 298.15 K)**

**C9H12O2 (±0.9 kJ/mol)**

| isomer | relative enthalpy (kJ/mol) |
| --- | --- |
| CC(=O)/C=C\C(=O)CC1CC1 | 17 |
| CC(=O)/C=C/C(=O)CC1CC1 | 0 |

**C9H10OS2 (±0.9 kJ/mol)**

| isomer | relative enthalpy (kJ/mol) |
| --- | --- |
| CS[C@@H](C=O)/C=C\c1cccs1 | 4 |
| CS[C@@H](C=O)/C=C/c1cccs1 | 0 |

**C6H8N4O2S (±1 kJ/mol)**

| isomer | relative enthalpy (kJ/mol) |
| --- | --- |
| OC[C@@H](S/C=N/O)c1cnncn1 | 3 |
| OC[C@@H](S/C=N\O)c1cnncn1 | 0 |

**C13H16O2S (±3 kJ/mol)**

| isomer | relative enthalpy (kJ/mol) |
| --- | --- |
| COc1ccc(/C=C(\C2CC2)[S@@](C)=O)cc1 | 272 |
| C#CC[C@@H](CCS(C)(=O)=O)c1ccccc1 | 213 |
| C=C[C@@H](CCO)S/C=C\Oc1ccccc1 | 207 |
| CS(=O)(=O)C/C=C/c1cccc(C2CC2)c1 | 174 |
| C=C[C@H](C[C@H](C=C)C(=O)OC)c1cccs1 | 154 |
| C=C[C@@H](CC(=O)O)C[C@H](C=C)c1cccs1 | 107 |
| Cc1ccc([C@@H]2CCC=C2S(C)(=O)=O)cc1 | 87 |
| CC(=O)CCC(=O)SCCc1ccccc1 | 0 |

**C12H17NSi (±1 kJ/mol)**

| isomer | relative enthalpy (kJ/mol) |
| --- | --- |
| C=C[C@@H]([SiH3])N/C=C/c1ccc(C)cc1 | 1 |
| C=C[C@@H]([SiH3])N/C=C\c1ccc(C)cc1 | 0 |

**C4H4F3NO2 (±0.8 kJ/mol)**

| isomer | relative enthalpy (kJ/mol) |
| --- | --- |
| C/C(=C/C(F)(F)F)[N+](=O)[O-] | 16 |
| C/C(=C\C(F)(F)F)[N+](=O)[O-] | 0 |

**C8H10N2O2 (±0.9 kJ/mol)**

| isomer | relative enthalpy (kJ/mol) |
| --- | --- |
| c1onc2c1CN[C@@H]1OCC[C@@H]21 | 36 |
| c1onc2c1CN[C@@H]1OCC[C@H]21 | 0 |

**C7H8O2 (±1.7 kJ/mol)**

| isomer | relative enthalpy (kJ/mol) |
| --- | --- |
| C#CCC(=C=O)CCO | 139 |
| C#CC[C@@H]1CCOC1=O | 0 |